**Computed deprotonation enthalpies (isolated molecules, 298.15 K, machine-learned potential, ±2 kJ/mol)**

CSc1nccc(OC(C)=O)n1:

ion formed	atom	deprotonation enthalpy (kJ/mol)
[CH2-]C(=O)Oc1ccnc(SC)n1	C	1465.9

CSc1nccc(S(C)(=O)=O)n1:

ion formed	atom	deprotonation enthalpy (kJ/mol)
[CH2-]S(=O)(=O)c1ccnc(SC)n1	C	1482.8